**Enthalpies of isomers (computed, isolated molecules, 298.15 K)**

C7H13NO3 (±2 kJ/mol)

isomer: ΔH relative to the lowest isomer listed (kJ/mol)
CC/N=C(\CC(=O)OC)OC: 0
CO/C(CCC(C)=O)=N/CO: 22
CO/C(CO)=N/CCC(C)=O: 31
COCC/C(=N\CC=O)OC: 104
CO/C(CCO)=N/C[C@H]1CO1: 153
COC/C(=N\C[C@H]1CO1)OC: 208

C9H14 (±0.8 kJ/mol)

C=C[C@H]1C[C@H]1/C=C/CC: 0
C=C[C@H]1C[C@@H]1/C=C\CC: 3
C=C[C@H]1C[C@@H]1/C=C/CC: 5
C=C[C@H]1C[C@H]1/C=C\CC: 5